**Acidities of O=P(O)(O)OC=CCO (calculated, gas phase, 298.15 K, ±0.02 eV)**

ion formed,atom,deprotonation enthalpy (eV)
O=P([O-])(O)OC=CCO,O,13.937